Conformers (computed, isolated molecules, atoms numbered as in the SMILES, hydrogens last, machine-learned potential, ±0.1 kcal/mol):

C[C@@H]1C[C@@](C)([N+](=O)[O-])[C@H](Sc2ccccn2)C[C@H]1[Si](C)(C)C:

conformer: shape, relative energy (kcal/mol)
1: C3-C4-N6-O7 153°; C4-C9-S10-C11 100°; C9-S10-C11-C12 179°; C17-C18-Si19-C20 85°; C1 on C2 equatorial; C5 on C4 equatorial; N6 on C4 axial; S10 on C9 axial; Si19 on C18 equatorial, 0.00
2: C3-C4-N6-O7 -30°; C4-C9-S10-C11 156°; C9-S10-C11-C12 178°; C17-C18-Si19-C20 -35°; C1 on C2 equatorial; C5 on C4 equatorial; N6 on C4 axial; S10 on C9 axial; Si19 on C18 equatorial, 0.67
3: C3-C4-N6-O7 -29°; C4-C9-S10-C11 158°; C9-S10-C11-C12 177°; C17-C18-Si19-C20 -34°; C1 on C2 equatorial; C5 on C4 equatorial; N6 on C4 axial; S10 on C9 axial; Si19 on C18 equatorial, 0.68

CN(CNC(=O)c1nccnn1)[C@@H]1N[C@@](NN)(S(N)(=O)=O)CO1:

1: C1-N2-C3-N4 56°; N2-C3-N4-C5 87°; C3-N4-C5-O6 -1°; N4-C5-C7-N8 -178°; C1-N2-C13-N14 179°; hydrogen bond N14-H···O6 2.23 Å, 0.00
2: C1-N2-C3-N4 58°; N2-C3-N4-C5 -106°; C3-N4-C5-O6 -9°; N4-C5-C7-N8 174°; C1-N2-C13-N14 58°; hydrogen bond N17-H···O21 2.26 Å, 0.35
3: C1-N2-C3-N4 73°; N2-C3-N4-C5 -106°; C3-N4-C5-O6 -2°; N4-C5-C7-N8 177°; C1-N2-C13-N14 -66°, 2.38
4: C1-N2-C3-N4 -79°; N2-C3-N4-C5 -81°; C3-N4-C5-O6 -6°; N4-C5-C7-N8 176°; C1-N2-C13-N14 60°; hydrogen bond N17-H···O20 2.25 Å, 5.19
5: C1-N2-C3-N4 76°; N2-C3-N4-C5 -105°; C3-N4-C5-O6 -3°; N4-C5-C7-N8 -3°; C1-N2-C13-N14 -168°, 5.20

CN(CNC(=O)c1nccnn1)[C@@H]1N[C@](NN)(S(N)(=O)=O)CO1:

1: C1-N2-C3-N4 91°; N2-C3-N4-C5 78°; C3-N4-C5-O6 1°; N4-C5-C7-N8 -178°; C1-N2-C13-N14 -158°; hydrogen bond N14-H···O6 2.01 Å; hydrogen bond N19-H···O6 1.95 Å, 0.00
2: C1-N2-C3-N4 -68°; N2-C3-N4-C5 -58°; C3-N4-C5-O6 177°; N4-C5-C7-N8 129°; C1-N2-C13-N14 175°; hydrogen bond N17-H···O20 2.27 Å; hydrogen bond N19-H···N11 2.16 Å, 5.28
3: C1-N2-C3-N4 72°; N2-C3-N4-C5 -118°; C3-N4-C5-O6 -5°; N4-C5-C7-N8 179°; C1-N2-C13-N14 59°, 6.03
4: C1-N2-C3-N4 148°; N2-C3-N4-C5 -63°; C3-N4-C5-O6 -8°; N4-C5-C7-N8 -13°; C1-N2-C13-N14 -67°; hydrogen bond N19-H···O6 2.23 Å, 6.05
5: C1-N2-C3-N4 -72°; N2-C3-N4-C5 108°; C3-N4-C5-O6 4°; N4-C5-C7-N8 4°; C1-N2-C13-N14 73°, 6.26

O=C(N[C@@H]1CCCOC1)c1ccccc1:

1: O1-C2-N3-C4 -5°; C2-N3-C4-C5 -75°; O1-C2-C10-C11 20°; N3 on C4 axial, 0.00
2: O1-C2-N3-C4 -3°; C2-N3-C4-C5 -81°; O1-C2-C10-C11 158°; N3 on C4 axial, 0.22
3: O1-C2-N3-C4 3°; C2-N3-C4-C5 -162°; O1-C2-C10-C11 156°; N3 on C4 equatorial, 1.53
4: O1-C2-N3-C4 5°; C2-N3-C4-C5 60°; O1-C2-C10-C11 156°; N3 on C4 equatorial, 2.90